## Calculated geometry (isolated molecules, Å, at the energy minimum)

40
C14H20F3NO2
C 3.1473 0.5312 1.1063
C -1.5229 -1.0747 -1.3250
C 0.5311 -1.1433 0.1896
H -0.7525 0.1951 -2.9001
C -0.1003 1.0093 -0.9957
H -2.0447 -1.6442 -2.1037
H 3.4921 1.1960 1.8972
H -0.2944 0.2720 3.8601
C -3.1133 0.4494 -0.5527
H -0.6136 1.4159 -0.1213
H 3.0364 -0.4609 1.5359
H -4.1841 0.2800 -0.6615
H -3.0754 0.6359 -2.7112
H 0.1861 -2.2935 -1.6148
H 1.3802 -1.7891 0.4176
H -0.8104 -2.7703 -0.2572
H 0.9869 -0.7398 4.5655
O 0.7976 -0.9190 2.5619
H 3.9195 0.4996 0.3411
C -0.3871 -1.9074 -0.7729
H -2.9508 1.1412 0.2755
N -2.3898 3.5940 -1.9343
C 0.1991 -0.7047 3.8186
F 2.9250 -1.1013 -1.2688
C -0.1677 -0.9132 1.5300
C 1.0681 0.1649 -0.4517
O -2.4480 -0.7738 -0.2728
H 1.9898 2.0234 0.0838
H -0.5431 -1.4782 4.0388
F 1.4071 -0.6252 -2.7041
C 1.8247 1.0554 0.5591
C -2.4904 0.9817 -1.8586
C 2.0273 -0.1655 -1.5998
C -1.1183 0.2855 -1.8813
H -0.7307 0.0270 1.5492
H -0.8934 -1.7140 1.7035
H 1.1437 1.2319 1.3903
C -2.4383 2.4386 -1.9111
F 2.7122 0.9165 -1.9935
H 0.2949 1.8736 -1.5318
SMILES: CC[C@]1(C(F)(F)F)C[C@H]2[C@@H](C[C@@H]1COC)OC[C@H]2C#N